**Computed reaction energies (gas phase, 298.15 K, from a machine-learned potential, ±0.03 eV)**

reaction: type | reaction enthalpy (eV)
C=C(O)CCC(=O)O + methane (C) -> C=C(O)CC + acetic acid (CC(=O)O): exchange of groups with methane | 0.166
FC(F)(F)c1ncco1 + nitric acid (O[N+](=O)[O-]) -> O=[N+]([O-])c1cnc(C(F)(F)F)o1 + water (O): nitration of the aromatic ring with nitric acid | -0.850
O=S(=O)(CS)NCS + chlorine (ClCl) -> O=S(=O)(CS)NC(S)Cl + hydrogen chloride (Cl): chlorination of a saturated carbon | -1.110
CC(=O)OC1CCNC1 + methane (C) -> ethane (CC) + O=COC1CCNC1: exchange of groups with methane | 0.414
CNc1cc(N)on1 + nitric acid (O[N+](=O)[O-]) -> CNc1noc(N)c1[N+](=O)[O-] + water (O): nitration of the aromatic ring with nitric acid | -1.576
CC(CN(C)C)C1CC1 + hydrogen ([H][H]) -> CCCC(C)CN(C)C: opening of the three-membered ring with hydrogen | -1.529
C=C(C(C)=O)C1CO1 + methane (C) -> vinyloxirane (C=CC1CO1) + acetone (CC(C)=O): exchange of groups with methane | 0.242
FC(F)(F)CP + methane (C) -> CC(F)(F)F + methylphosphine (CP): exchange of groups with methane | 0.007
CC(=O)NC(C)N=O + chlorine (ClCl) -> CC(=O)NC(C)(Cl)N=O + hydrogen chloride (Cl): chlorination of a saturated carbon | -1.216
C#CCOC(=O)NC + water (O) -> hydroxymethylacetylene (C#CCO) + CNC(=O)O: hydrolysis of the C(=O)-O bond | 0.106
[N-]=[N+]=NCS + chlorine (ClCl) -> [N-]=[N+]=NC(S)Cl + hydrogen chloride (Cl): chlorination of a saturated carbon | -1.183
C=CC(C)CCC + 1,3-butadiene (C=CC=C) -> CCCC(C)C1CC=CCC1: Diels-Alder reaction with 1,3-butadiene | -1.616